Bonds broken and formed (computed, gas phase, 298.15 K, bond dissociation enthalpies in kJ/mol, machine-learned potential, ±3 kJ/mol)

O=C(Cc1ccco1)CC(O)[N+](=O)[O-] + chloromethane, CCl → methane, C + O=C(Cc1cc(Cl)co1)CC(O)[N+](=O)[O-]; broken H-C in O=C(Cc1ccco1)CC(O)[N+](=O)[O-] 504, C-Cl in chloromethane, CCl 350; formed H-C in methane, C 438, C-Cl in O=C(Cc1cc(Cl)co1)CC(O)[N+](=O)[O-] 422; ΔH 854 - 860 = -6 kJ/mol

O=C(O)CC(=O)CC(O)Cc1ccccc1 + chlorine, ClCl → O=C(O)CC(=O)CC(O)Cc1ccc(Cl)cc1 + hydrogen chloride, Cl; broken C-H in O=C(O)CC(=O)CC(O)Cc1ccccc1 473, Cl-Cl in chlorine, ClCl 242; formed C-Cl in O=C(O)CC(=O)CC(O)Cc1ccc(Cl)cc1 407, H-Cl in hydrogen chloride, Cl 431; ΔH 715 - 838 = -123 kJ/mol

CC(=O)CC(O)CC=O + bromine, BrBr → hydrogen bromide, Br + CC(=O)CC(O)C(Br)C=O; broken H-C in CC(=O)CC(O)CC=O 387, Br-Br in bromine, BrBr 192; formed H-Br in hydrogen bromide, Br 365, C-Br in CC(=O)CC(O)C(Br)C=O 249; ΔH 579 - 614 = -35 kJ/mol